# Isomers (computed, gas phase, 298.15 K)

## C13H17N9S (±0.3 kcal/mol)

isomer: relative enthalpy (kcal/mol)
CN(c1cnccn1)c1nnc(/N=N/[C@@H]2CC[C@H]3CSN[C@H]32)[nH]1: 0.0
CN(c1cnccn1)c1nnc(/N=N/[C@@H]2CC[C@@H]3CSN[C@@H]32)[nH]1: 1.4
CN(c1cnccn1)c1nnc(/N=N/[C@@H]2CC[C@@H]3CSN[C@H]32)[nH]1: 6.1
CN(c1cnccn1)c1nnc(/N=N/[C@@H]2CC[C@H]3CSN[C@@H]32)[nH]1: 6.2

## C9H9Br (±0.5 kcal/mol)

C/C(=C\Br)c1ccccc1: 0.0
Cc1ccc(/C=C/Br)cc1: 0.0
Br/C=C\Cc1ccccc1: 3.6
CC#C[C@H]1C=C[C@H](Br)C=C1: 46.6
CC#C/C=C/C=C/C=C\Br: 56.9
C#CC/C=C/C=C/C=C\Br: 64.0

## C16H19BrN2O2S (±0.9 kcal/mol)

CNC[C@@H](C)c1c(C(=O)OC)cc(Br)c2c(SC)ccnc12: 0.0
Nc1nc(Br)c(Sc2ccccc2OC2CCCCCC2)o1: 1.7
C=CN1[C@@H]2C[C@@H](C(=O)O)[C@](Br)([C@H](CC)Sc3cccnc3)[C@@H]21: 14.7
CN(C)[C@H]1C[C@@H](O)c2ccncc2[C@H](Oc2cscc2Br)C1: 18.1

## C9H9Cl2NO (±0.6 kcal/mol)

NC(=O)C[C@@H](Cl)c1ccc(Cl)cc1: 0.0
O=C(Cc1ccc(Cl)cc1)NCCl: 5.5
O=C(CCl)NCc1ccc(Cl)cc1: 7.0
N=C(Cc1ccc(Cl)cc1)OCCl: 23.7